## Vibrations (computed, isolated molecules, harmonic)

### CP(C)C1=NNCC1, C5H11N2P

Frequencies (harmonic, cm-1): 54, 115, 161, 181, 201, 220, 254, 326, 348, 441, 516, 648, 688, 735, 765, 829, 860, 885, 912, 928, 968, 969, 1032, 1052, 1076, 1124, 1190, 1255, 1315, 1321, 1330, 1350, 1432, 1462, 1464, 1476, 1477, 1482, 1515, 1599, 3001, 3030, 3040, 3043, 3117, 3120, 3124, 3127, 3128, 3144, 3567
Zero-point energy: 100.6 kcal/mol
Entropy at 298.15 K (vibrations below 60 cm^-1 counted as 60): 394.4 J/(mol K)
Rotational constants (GHz): 3.325, 1.168, 0.969

### C[Si](C)(C)C1=NNCC1, C6H14N2Si

Frequencies (harmonic, cm-1): 26, 85, 107, 135, 157, 167, 180, 192, 197, 217, 297, 330, 405, 517, 632, 641, 678, 702, 708, 751, 767, 774, 860, 864, 867, 869, 918, 967, 1023, 1050, 1069, 1121, 1188, 1257, 1286, 1289, 1295, 1316, 1346, 1432, 1455, 1458, 1460, 1467, 1471, 1476, 1482, 1515, 1588, 3002, 3027, 3028, 3031, 3034, 3107, 3109, 3111, 3115, 3115, 3118, 3122, 3125, 3575
Zero-point energy: 122.5 kcal/mol
Entropy at 298.15 K (vibrations below 60 cm^-1 counted as 60): 447.0 J/(mol K)
Rotational constants (GHz): 2.270, 0.874, 0.798

### Cc1ccc(C2=NNCC2)cc1, C10H12N2

Frequencies (harmonic, cm-1): 27, 52, 74, 136, 171, 248, 310, 327, 366, 413, 449, 491, 546, 602, 647, 657, 726, 770, 812, 833, 855, 867, 916, 964, 972, 994, 1006, 1028, 1040, 1048, 1064, 1081, 1090, 1132, 1193, 1203, 1232, 1244, 1299, 1317, 1336, 1355, 1384, 1417, 1439, 1446, 1484, 1496, 1500, 1518, 1558, 1607, 1640, 1663, 3006, 3036, 3038, 3104, 3118, 3125, 3127, 3172, 3172, 3192, 3207, 3571
Zero-point energy: 127.1 kcal/mol
Entropy at 298.15 K (vibrations below 60 cm^-1 counted as 60): 427.7 J/(mol K)
Rotational constants (GHz): 3.287, 0.470, 0.416

### ClCC1=NNCC1, C4H7ClN2

Frequencies (harmonic, cm-1): 76, 120, 217, 317, 377, 520, 598, 698, 737, 790, 863, 906, 944, 967, 1045, 1072, 1079, 1170, 1193, 1231, 1270, 1304, 1358, 1381, 1445, 1483, 1486, 1518, 1663, 3013, 3036, 3091, 3127, 3132, 3170, 3575
Zero-point energy: 71.4 kcal/mol
Entropy at 298.15 K (vibrations below 60 cm^-1 counted as 60): 346.0 J/(mol K)
Rotational constants (GHz): 5.467, 1.238, 1.117

### FC(F)(F)OC1=NNCC1, C4H5F3N2O

Frequencies (harmonic, cm-1): 49, 82, 145, 194, 330, 335, 366, 450, 498, 550, 630, 650, 694, 768, 825, 860, 914, 958, 973, 1051, 1070, 1093, 1194, 1222, 1254, 1258, 1291, 1294, 1363, 1393, 1443, 1487, 1519, 1709, 3016, 3054, 3132, 3139, 3560
Zero-point energy: 65.5 kcal/mol
Entropy at 298.15 K (vibrations below 60 cm^-1 counted as 60): 384.1 J/(mol K)
Rotational constants (GHz): 3.327, 0.824, 0.758

### FC(F)(F)c1ccc(C2=NNCC2)cc1, C10H9F3N2

Frequencies (harmonic, cm-1): 9, 52, 55, 107, 138, 207, 212, 235, 300, 389, 407, 420, 444, 465, 500, 543, 586, 605, 641, 648, 697, 755, 762, 795, 852, 864, 870, 915, 971, 976, 1001, 1028, 1036, 1048, 1081, 1089, 1099, 1129, 1176, 1194, 1205, 1205, 1235, 1301, 1325, 1339, 1355, 1359, 1386, 1442, 1449, 1486, 1519, 1562, 1609, 1639, 1667, 3010, 3037, 3118, 3128, 3194, 3204, 3212, 3218, 3578
Zero-point energy: 113.1 kcal/mol
Entropy at 298.15 K (vibrations below 60 cm^-1 counted as 60): 465.7 J/(mol K)
Rotational constants (GHz): 2.110, 0.244, 0.229